## Computed conformers (isolated molecules, atoms numbered as in the SMILES, hydrogens last, machine-learned potential, ±0.4 kJ/mol)

### C[C@@H](c1nccs1)[C@@H]1CC[C@@H]2CCCC[C@@H]2C1

| conformer | shape | ΔE (kJ/mol) |
| --- | --- | --- |
| 1 | C1-C2-C3-N4 63°; C1-C2-C8-C9 180° | 0.0 |
| 2 | C1-C2-C3-N4 49°; C1-C2-C8-C9 -60° | 1.5 |
| 3 | C1-C2-C3-N4 34°; C1-C2-C8-C9 68° | 3.0 |
| 4 | C1-C2-C3-N4 72°; C1-C2-C8-C9 177° | 8.8 |
| 5 | C1-C2-C3-N4 64°; C1-C2-C8-C9 -174° | 8.9 |

### COC(=O)[C@@H](C)OO

| conformer | shape | ΔE (kJ/mol) |
| --- | --- | --- |
| 1 | C1-O2-C3-O4 0°; O2-C3-C5-C6 63°; C3-C5-O7-O8 65°; C5-O7-O8-H16 -85°; hydrogen bond O8-H···O4 2.12 Å | 0.0 |
| 2 | C1-O2-C3-O4 0°; O2-C3-C5-C6 62°; C3-C5-O7-O8 -67°; C5-O7-O8-H16 81°; hydrogen bond O8-H···O4 2.06 Å | 3.5 |
| 3 | C1-O2-C3-O4 0°; O2-C3-C5-C6 -108°; C3-C5-O7-O8 66°; C5-O7-O8-H16 -93° | 6.6 |
| 4 | C1-O2-C3-O4 0°; O2-C3-C5-C6 -137°; C3-C5-O7-O8 -66°; C5-O7-O8-H16 92° | 10.5 |
| 5 | C1-O2-C3-O4 -3°; O2-C3-C5-C6 -169°; C3-C5-O7-O8 -57°; C5-O7-O8-H16 -109° | 17.7 |